Bond lengths and angles of C#C[C@@H]1COC(=O)[C@H]1OC(C)=O, computed (isolated molecules, atoms numbered as in the SMILES, hydrogens last):

bond,length (Å)
C1#C2,1.204
C2-C3,1.454
C3-C4,1.533
C4-O5,1.437
O5-C6,1.355
C6=O7,1.191
C6-C8,1.524
C8-O9,1.408
O9-C10,1.363
C10-C11,1.495
C10=O12,1.199
C8-C3,1.520
C1-H13,1.062
C3-H14,1.092
C4-H15,1.089
C4-H16,1.085
C8-H17,1.091
C11-H18,1.088
C11-H19,1.087
C11-H20,1.084

angle,value (degrees)
C1-C2-C3,178.8
C2-C3-C4,113.8
C2-C3-C8,115.2
C4-C3-C8,99.9
C3-C4-O5,105.2
C4-O5-C6,110.0
O5-C6-O7,123.8
O5-C6-C8,108.7
O7-C6-C8,127.5
C6-C8-O9,111.0
C6-C8-C3,102.3
O9-C8-C3,112.4
C8-O9-C10,115.8
O9-C10-C11,110.2